**Computed tautomers (gas phase, 298.15 K, from a machine-learned potential, ±1.4 kJ/mol)**

tautomer A: tautomer B | ΔH (A to B) (kJ/mol) | ΔG (A to B) (kJ/mol) | B at equilibrium (%)
COC(=O)C=C(N)N: COC(=O)CC(=N)N | 12.8 | 10.9 | 1
COC(O)=CC(=N)N: COC(=O)CC(=N)N | -84.3 | -85.9 | >99
NC(N)=CC(=O)O: N=C(N)CC(=O)O | 12.9 | 10.1 | 2
N=C(N)C=C(O)O: N=C(N)CC(=O)O | -36.0 | -39.8 | >99
CC(C)CC(N)=O: CC(C)CC(=N)O | 50.9 | 53.2 | <1
CC(C)C=C(N)O: CC(C)CC(=N)O | -51.7 | -50.7 | >99
CCCC(N)=O: CCCC(=N)O | 48.9 | 51.8 | <1
CCC=C(N)O: CCCC(=N)O | -52.4 | -50.8 | >99